## Geometry, computed (isolated molecules, Å, at the energy minimum)

13
C4H6ClNO
H -2.1321 0.9822 -0.0077
H 0.9017 -0.1722 -2.2868
H -0.2102 -0.2931 2.0597
C -0.3930 -0.3880 -0.1081
C -0.9581 -0.3843 1.2857
Cl -0.3309 2.3057 0.7621
H -0.8950 -0.9594 -0.8765
H -1.8134 -1.0051 1.5016
C 1.0953 -0.2795 -0.2424
O 1.8432 -0.1782 0.7068
H 2.5092 -0.1059 -1.6813
N 1.5412 -0.3262 -1.5306
C -1.1578 0.8040 0.4175
SMILES: NC(=O)[C@H]1C[C@H]1Cl

14
C4H7NO2
H 0.4003 0.4572 -1.5464
C 0.5498 -1.3664 -0.2489
H -1.3133 1.9923 -1.2630
O -0.2406 -2.0746 0.6343
O -0.9835 0.4132 1.4492
N -1.4769 1.7291 -0.3118
C 1.5366 -0.3619 0.2089
H -2.2251 2.1565 0.2018
C 0.2887 0.1111 -0.5293
H 2.4787 -0.2680 -0.3085
H 0.7998 -1.9631 -1.1127
C -0.7597 0.7528 0.2918
H 1.5437 -0.1453 1.2672
H -0.5987 -1.4327 1.2674
SMILES: NC(=O)[C@H]1C[C@H]1O

14
C4H7NO2
H -2.9006 -0.6787 -0.9198
H 0.0942 1.1317 -1.7275
C -1.0068 -0.4614 -0.6764
C -0.6338 0.9497 -0.9522
H -0.5746 0.5256 1.2296
N 1.9068 -0.1944 1.5199
O -2.2835 -0.7495 -0.1891
H 2.8370 -0.5673 1.5720
H -1.3920 1.7005 -0.7929
O 1.9261 -0.3912 -0.7321
C 1.3190 -0.1415 0.2937
H 1.3575 -0.1462 2.3558
H -0.5362 -1.2324 -1.2725
C -0.1131 0.2551 0.2914
SMILES: NC(=O)[C@H]1C[C@@H]1O

23
C10H11NO
H -0.6928 -2.0559 0.0646
C 0.6690 1.6680 1.0616
H -3.2326 1.4921 1.5043
N -2.7679 1.2155 2.3464
C 1.7289 -0.6525 -2.5887
C -1.4202 1.0349 2.3878
H 0.6886 -0.3892 1.7762
C 1.0298 -1.8243 -2.8466
H -0.3861 -3.2455 -2.0758
H -3.2661 1.2468 3.2165
H 1.1652 -2.3434 -3.7847
H 0.9409 2.2553 0.1977
H 1.0412 2.0114 2.0144
H 2.1184 0.9163 -1.1781
H -1.3382 1.2690 0.1929
C 0.1578 -2.3305 -1.8859
C 1.5573 0.0135 -1.3776
O -0.8249 0.8160 3.4275
C 0.6817 -0.4800 -0.4133
C 0.4782 0.2023 0.8942
H 2.4161 -0.2582 -3.3242
C -0.0133 -1.6628 -0.6811
C -0.7310 1.1012 1.0718
SMILES: NC(=O)[C@H]1C[C@@H]1c1ccccc1

11
C3H6BrN
N 0.3588 -1.5098 -0.4793
C -0.0064 -0.4991 0.4648
H -0.4504 -2.0633 -0.7310
C -0.7396 0.7709 0.0999
H 0.7000 -1.0908 -1.3341
Br -1.2638 1.0574 -1.7104
H -0.2676 -0.9027 1.4335
H 1.0027 1.2741 1.3854
H -1.4625 1.1863 0.7831
C 0.7191 0.8111 0.4523
H 1.4099 0.9658 -0.3643
SMILES: N[C@H]1C[C@H]1Br

14
C4H7NO2
N -0.7048 -1.5049 0.9302
C 1.3110 -0.0155 0.7184
O -0.8220 1.4751 -1.9067
O -0.0235 -0.6153 -1.8121
H 2.0006 0.5057 1.3633
H 1.7416 -0.7692 0.0747
H -1.0567 1.1428 -2.7823
H -1.7103 -1.3990 0.9259
C -0.1909 0.4595 -1.2816
C -0.0684 -0.2539 1.1792
H -0.3471 0.1843 2.1263
C 0.2062 0.8079 0.0845
H 0.1000 1.8452 0.3579
H -0.4357 -1.8628 0.0222
SMILES: N[C@H]1C[C@H]1C(=O)O